## Conformers, calculated (isolated molecules, atoms numbered as in the SMILES, hydrogens last, ±0.4 kJ/mol)

### C=C[C@H](SC#N)c1ccc([N+](=O)[O-])cc1

conformer	shape	energy above the lowest (kJ/mol)
1	C1-C2-C3-S4 -107°; C2-C3-S4-C5 61°; C2-C3-C7-C8 -122°; C9-C10-N11-O12 1°	0.0
2	C1-C2-C3-S4 0°; C2-C3-S4-C5 -69°; C2-C3-C7-C8 38°; C9-C10-N11-O12 179°	2.0
3	C1-C2-C3-S4 -119°; C2-C3-S4-C5 -65°; C2-C3-C7-C8 -149°; C9-C10-N11-O12 -1°	2.4
4	C1-C2-C3-S4 5°; C2-C3-S4-C5 66°; C2-C3-C7-C8 44°; C9-C10-N11-O12 -179°	3.6

### C=CC[C@H](N)c1ccncc1

conformer	shape	energy above the lowest (kJ/mol)
1	C1-C2-C3-C4 -109°; C2-C3-C4-N5 65°; C3-C4-N5-H18 -173°; C3-C4-C6-C7 -78°	0.0
2	C1-C2-C3-C4 -110°; C2-C3-C4-N5 -59°; C3-C4-N5-H18 66°; C3-C4-C6-C7 -97°	0.2
3	C1-C2-C3-C4 -115°; C2-C3-C4-N5 -175°; C3-C4-N5-H18 60°; C3-C4-C6-C7 76°	0.4
4	C1-C2-C3-C4 120°; C2-C3-C4-N5 62°; C3-C4-N5-H18 60°; C3-C4-C6-C7 -84°	2.1
5	C1-C2-C3-C4 -108°; C2-C3-C4-N5 64°; C3-C4-N5-H18 70°; C3-C4-C6-C7 -61°	2.2

### N[C@H]1CC[C@H](c2cccs2)C1=O

conformer	shape	energy above the lowest (kJ/mol)
1	H13-N1-C2-C3 -153°; C4-C5-C6-C7 145°	0.0
2	H13-N1-C2-C3 -58°; C4-C5-C6-C7 143°	1.1
3	H13-N1-C2-C3 -173°; C4-C5-C6-C7 -141°	1.2
4	H13-N1-C2-C3 73°; C4-C5-C6-C7 -143°	4.5
5	H13-N1-C2-C3 -53°; C4-C5-C6-C7 -144°	20.2

### N[C@H]1CC[C@@H](c2cccs2)C1=O

conformer	shape	energy above the lowest (kJ/mol)
1	H13-N1-C2-C3 -160°; C4-C5-C6-C7 99°	0.0
2	H13-N1-C2-C3 -175°; C4-C5-C6-C7 -147°	0.1
3	H13-N1-C2-C3 -151°; C4-C5-C6-C7 -143°	1.2
4	H13-N1-C2-C3 70°; C4-C5-C6-C7 -133°	1.5
5	H13-N1-C2-C3 -174°; C4-C5-C6-C7 76°	2.9

### CC(C)(CS)S(C)(=O)=O

conformer	shape	energy above the lowest (kJ/mol)
1	C1-C2-C4-S5 64°; C2-C4-S5-H18 79°; C1-C2-S6-C7 -59°	0.0
2	C1-C2-C4-S5 -177°; C2-C4-S5-H18 84°; C1-C2-S6-C7 -156°	0.7
3	C1-C2-C4-S5 63°; C2-C4-S5-H18 -78°; C1-C2-S6-C7 -176°	1.2
4	C1-C2-C4-S5 -62°; C2-C4-S5-H18 75°; C1-C2-S6-C7 -56°	1.6
5	C1-C2-C4-S5 165°; C2-C4-S5-H18 58°; C1-C2-S6-C7 57°	4.8

### C=CO[C@H](/C=C/OC)C(=C)C

conformer	shape	energy above the lowest (kJ/mol)
1	C1-C2-O3-C4 -6°; C2-O3-C4-C5 -160°; O3-C4-C5-C6 120°; C5-C6-O7-C8 1°; O3-C4-C9-C10 18°	0.0
2	C1-C2-O3-C4 8°; C2-O3-C4-C5 -82°; O3-C4-C5-C6 -7°; C5-C6-O7-C8 1°; O3-C4-C9-C10 -128°	2.9
3	C1-C2-O3-C4 -175°; C2-O3-C4-C5 -164°; O3-C4-C5-C6 117°; C5-C6-O7-C8 1°; O3-C4-C9-C10 14°	3.7
4	C1-C2-O3-C4 171°; C2-O3-C4-C5 -71°; O3-C4-C5-C6 119°; C5-C6-O7-C8 1°; O3-C4-C9-C10 136°	4.0
5	C1-C2-O3-C4 -175°; C2-O3-C4-C5 -67°; O3-C4-C5-C6 123°; C5-C6-O7-C8 0°; O3-C4-C9-C10 -124°	4.9